Vibrations (calculated, gas phase, harmonic)

C=C[C@]12CSCC[C@H]1[C@@H]2F, C8H11FS:

Vibrational wavenumbers, cm⁻¹: 68, 119, 136, 209, 243, 267, 289, 316, 337, 382, 499, 544, 581, 686, 698, 707, 789, 809, 866, 887, 944, 973, 978, 1011, 1020, 1036, 1075, 1100, 1138, 1148, 1197, 1206, 1220, 1246, 1279, 1310, 1326, 1334, 1349, 1374, 1452, 1460, 1474, 1487, 1494, 1690, 3036, 3037, 3043, 3081, 3092, 3116, 3140, 3151, 3172, 3183, 3241
Zero-point energy: 454.8 kJ/mol
Entropy at 298.15 K (vibrations below 60 cm^-1 counted as 60): 403.0 J/(mol K)
Rotational constants (GHz): 1.728, 0.874, 0.808

CC(=O)c1ccc2cc(C)oc2c1, C11H10O2:

Vibrational wavenumbers, cm⁻¹: 51, 88, 138, 158, 168, 177, 269, 273, 319, 327, 424, 432, 504, 540, 546, 596, 624, 657, 679, 730, 762, 801, 836, 846, 916, 921, 965, 967, 993, 1019, 1046, 1067, 1068, 1150, 1166, 1207, 1239, 1298, 1307, 1337, 1391, 1394, 1423, 1462, 1479, 1483, 1489, 1498, 1520, 1622, 1652, 1664, 1740, 3048, 3050, 3117, 3119, 3150, 3166, 3194, 3211, 3222, 3260
Zero-point energy: 478.3 kJ/mol
Entropy at 298.15 K (vibrations below 60 cm^-1 counted as 60): 435.3 J/(mol K)
Rotational constants (GHz): 2.356, 0.443, 0.374

CO[C@H](O)c1ccc(C)cc1OCC[C@H]1CC[C@H]2CCCC[C@@H]2C1, C21H32O3:

Vibrational wavenumbers, cm⁻¹: 19, 26, 30, 37, 57, 68, 79, 87, 120, 130, 138, 150, 181, 194, 231, 245, 258, 271, 293, 307, 321, 337, 338, 350, 383, 388, 390, 412, 427, 440, 457, 470, 490, 530, 542, 548, 566, 588, 609, 638, 646, 720, 748, 756, 771, 825, 826, 851, 861, 864, 874, 887, 894, 909, 924, 947, 955, 977, 980, 996, 1000, 1012, 1025, 1038, 1054, 1062, 1063, 1068, 1076, 1086, 1093, 1106, 1119, 1141, 1149, 1156, 1164, 1177, 1182, 1187, 1187, 1202, 1220, 1227, 1237, 1262, 1268, 1278, 1286, 1291, 1299, 1309, 1310, 1317, 1330, 1336, 1341, 1342, 1368, 1372, 1379, 1381, 1384, 1388, 1390, 1396, 1404, 1405, 1413, 1416, 1420, 1426, 1456, 1480, 1484, 1486, 1489, 1491, 1494, 1496, 1497, 1499, 1502, 1506, 1507, 1523, 1528, 1546, 1632, 1666, 2950, 2967, 2984, 3005, 3007, 3011, 3012, 3013, 3016, 3020, 3021, 3037, 3038, 3042, 3049, 3053, 3058, 3062, 3062, 3066, 3072, 3077, 3084, 3101, 3103, 3113, 3127, 3149, 3180, 3201, 3220, 3794
Zero-point energy: 1315.1 kJ/mol
Entropy at 298.15 K (vibrations below 60 cm^-1 counted as 60): 673.2 J/(mol K)
Rotational constants (GHz): 0.396, 0.113, 0.097

CO[C@H](O)c1ccc(C)cc1OCC[C@@H]1CC[C@H]2CCCC[C@H]2C1, C21H32O3:

Vibrational wavenumbers, cm⁻¹: 21, 26, 29, 44, 57, 68, 78, 89, 107, 133, 153, 173, 181, 186, 209, 230, 242, 256, 271, 304, 322, 326, 330, 344, 361, 403, 416, 423, 450, 459, 489, 498, 509, 527, 536, 560, 596, 606, 608, 636, 646, 734, 752, 757, 808, 813, 825, 835, 839, 864, 866, 872, 898, 916, 931, 942, 959, 977, 982, 991, 999, 1012, 1026, 1032, 1052, 1062, 1063, 1070, 1072, 1096, 1099, 1109, 1114, 1127, 1140, 1142, 1154, 1176, 1182, 1184, 1191, 1220, 1223, 1240, 1244, 1264, 1271, 1275, 1278, 1283, 1301, 1307, 1322, 1328, 1332, 1334, 1345, 1352, 1353, 1369, 1374, 1382, 1387, 1389, 1390, 1396, 1405, 1412, 1415, 1416, 1418, 1457, 1468, 1476, 1477, 1485, 1489, 1492, 1495, 1495, 1496, 1501, 1505, 1506, 1512, 1521, 1524, 1550, 1634, 1666, 2992, 2994, 3000, 3006, 3008, 3011, 3016, 3019, 3019, 3020, 3022, 3026, 3031, 3038, 3050, 3054, 3057, 3062, 3064, 3070, 3072, 3073, 3081, 3088, 3102, 3104, 3128, 3147, 3172, 3191, 3200, 3759
Zero-point energy: 1316.0 kJ/mol
Entropy at 298.15 K (vibrations below 60 cm^-1 counted as 60): 672.8 J/(mol K)
Rotational constants (GHz): 0.378, 0.123, 0.102

N#C[C@@H]1C=C[C@H](CN)C=C1, C8H10N2:

Vibrational wavenumbers, cm⁻¹: 31, 108, 134, 166, 232, 260, 314, 379, 423, 427, 567, 577, 582, 630, 735, 752, 858, 867, 870, 889, 943, 992, 998, 1000, 1012, 1042, 1095, 1120, 1182, 1201, 1221, 1257, 1304, 1340, 1368, 1381, 1393, 1430, 1444, 1495, 1670, 1689, 1734, 2285, 3014, 3026, 3043, 3089, 3158, 3159, 3187, 3188, 3503, 3586
Zero-point energy: 438.7 kJ/mol
Entropy at 298.15 K (vibrations below 60 cm^-1 counted as 60): 396.7 J/(mol K)
Rotational constants (GHz): 2.038, 1.097, 0.982

C=C/N=C/C=C/O, C5H7NO:

Vibrational wavenumbers, cm⁻¹: 79, 119, 162, 237, 300, 368, 391, 495, 534, 620, 721, 852, 913, 953, 963, 978, 1007, 1134, 1174, 1205, 1246, 1327, 1339, 1358, 1408, 1446, 1645, 1670, 1708, 3012, 3086, 3166, 3177, 3205, 3265, 3817
Zero-point energy: 293.6 kJ/mol
Entropy at 298.15 K (vibrations below 60 cm^-1 counted as 60): 354.7 J/(mol K)
Rotational constants (GHz): 25.342, 0.864, 0.835